Calculated positions (Å) and forces (eV/Å, ±0.009), a distorted molecule. Atoms in the order of the SMILES, hydrogens last

[N-]=[N+]=CC(N)=O

Energy above the relaxed shape: 3.914 eV

9
positions, forces
N 2.057 -0.963 -1.789 15.929 -15.109 -15.060
N 1.481 -0.416 -1.198 -14.792 14.496 13.323
C 0.629 0.378 -0.628 -2.350 -2.225 3.213
C -0.254 -0.420 0.377 -0.930 4.411 -0.353
N -1.147 0.535 1.065 3.651 -19.452 8.503
O -0.238 -1.604 0.593 0.283 0.334 -0.086
H 0.652 1.410 -0.840 0.091 0.657 -0.022
H -1.900 -0.045 1.792 3.003 2.492 -3.124
H -1.397 1.252 0.766 -4.885 14.395 -6.393